**Conformers (calculated, gas phase, atoms numbered as in the SMILES, hydrogens last, ±0.4 kJ/mol)**

Oc1ccc2c(c1)CCC[C@H](O)C2

conformer: shape | energy above the lowest (kJ/mol)
- 1: H14-O1-C2-C3 0°; C10-C11-O12-H25 -84° | 0.00
- 2: H14-O1-C2-C3 180°; C10-C11-O12-H25 -86° | 0.49
- 3: H14-O1-C2-C3 1°; C10-C11-O12-H25 58° | 8.59
- 4: H14-O1-C2-C3 -180°; C10-C11-O12-H25 60° | 9.21
- 5: H14-O1-C2-C3 0°; C10-C11-O12-H25 -60° | 12.05

CN(CN)C(=O)CN

- 1: C1-N2-C3-N4 105°; N2-C3-N4-H14 -57°; C1-N2-C5-O6 -177°; N2-C5-C7-N8 174°; C5-C7-N8-H18 46° | 0.00
- 2: C1-N2-C3-N4 -80°; N2-C3-N4-H14 164°; C1-N2-C5-O6 162°; N2-C5-C7-N8 -173°; C5-C7-N8-H18 62° | 0.83
- 3: C1-N2-C3-N4 -74°; N2-C3-N4-H14 59°; C1-N2-C5-O6 -6°; N2-C5-C7-N8 -79°; C5-C7-N8-H18 -66° | 0.95
- 4: C1-N2-C3-N4 -72°; N2-C3-N4-H14 -75°; C1-N2-C5-O6 -4°; N2-C5-C7-N8 -175°; C5-C7-N8-H18 60° | 6.24

FC(F)(F)O[C@H]1NCC[C@H]1C[C@@H]1CCCc2sncc21

- 1: F1-C2-O5-C6 65°; C2-O5-C6-N7 94°; C9-C10-C11-C12 -59°; C10-C11-C12-C13 -60° | 0.00
- 2: F1-C2-O5-C6 -175°; C2-O5-C6-N7 89°; C9-C10-C11-C12 -156°; C10-C11-C12-C13 -58° | 1.58
- 3: F1-C2-O5-C6 -175°; C2-O5-C6-N7 89°; C9-C10-C11-C12 179°; C10-C11-C12-C13 -174° | 2.31
- 4: F1-C2-O5-C6 67°; C2-O5-C6-N7 91°; C9-C10-C11-C12 179°; C10-C11-C12-C13 -148° | 6.30
- 5: F1-C2-O5-C6 -172°; C2-O5-C6-N7 94°; C9-C10-C11-C12 -61°; C10-C11-C12-C13 -61° | 7.81

FC(F)(F)O[C@H]1NCC[C@@H]1C[C@H]1CCCc2sncc21

- 1: F1-C2-O5-C6 64°; C2-O5-C6-N7 89°; C9-C10-C11-C12 64°; C10-C11-C12-C13 62° | 0.00
- 2: F1-C2-O5-C6 55°; C2-O5-C6-N7 152°; C9-C10-C11-C12 63°; C10-C11-C12-C13 64° | 2.81
- 3: F1-C2-O5-C6 -176°; C2-O5-C6-N7 89°; C9-C10-C11-C12 99°; C10-C11-C12-C13 -61° | 6.74
- 4: F1-C2-O5-C6 59°; C2-O5-C6-N7 149°; C9-C10-C11-C12 173°; C10-C11-C12-C13 149° | 7.91
- 5: F1-C2-O5-C6 176°; C2-O5-C6-N7 143°; C9-C10-C11-C12 101°; C10-C11-C12-C13 -62° | 8.63

FC(F)(F)O[C@H]1NCC[C@@H]1C[C@@H]1CCCc2sncc21

- 1: F1-C2-O5-C6 64°; C2-O5-C6-N7 90°; C9-C10-C11-C12 -173°; C10-C11-C12-C13 -54° | 0.00
- 2: F1-C2-O5-C6 -63°; C2-O5-C6-N7 142°; C9-C10-C11-C12 -177°; C10-C11-C12-C13 -62° | 4.25
- 3: F1-C2-O5-C6 62°; C2-O5-C6-N7 84°; C9-C10-C11-C12 156°; C10-C11-C12-C13 -179° | 6.80
- 4: F1-C2-O5-C6 -64°; C2-O5-C6-N7 151°; C9-C10-C11-C12 67°; C10-C11-C12-C13 55° | 7.23
- 5: F1-C2-O5-C6 177°; C2-O5-C6-N7 142°; C9-C10-C11-C12 96°; C10-C11-C12-C13 -59° | 8.74

CO[C@](O)(CO[Si](C)(C)CC(=O)O)C(=O)c1ncon1

- 1: C1-O2-C3-O4 -54°; O2-C3-O4-H24 172°; O2-C3-C5-O6 -70°; C3-C5-O6-Si7 178°; C5-O6-Si7-C8 -41°; hydrogen bond O4-H···N20 1.97 Å; hydrogen bond O13-H···N17 2.12 Å | 0.00
- 2: C1-O2-C3-O4 62°; O2-C3-O4-H24 94°; O2-C3-C5-O6 -157°; C3-C5-O6-Si7 166°; C5-O6-Si7-C8 -77°; hydrogen bond O4-H···O15 2.02 Å | 7.59
- 3: C1-O2-C3-O4 61°; O2-C3-O4-H24 94°; O2-C3-C5-O6 -156°; C3-C5-O6-Si7 167°; C5-O6-Si7-C8 -71°; hydrogen bond O4-H···O15 2.02 Å | 7.79
- 4: C1-O2-C3-O4 -50°; O2-C3-O4-H24 -84°; O2-C3-C5-O6 73°; C3-C5-O6-Si7 -88°; C5-O6-Si7-C8 105°; hydrogen bond O4-H···O6 2.13 Å | 9.70
- 5: C1-O2-C3-O4 60°; O2-C3-O4-H24 95°; O2-C3-C5-O6 -153°; C3-C5-O6-Si7 -161°; C5-O6-Si7-C8 175°; hydrogen bond O4-H···O15 2.02 Å; hydrogen bond O13-H···N17 2.06 Å | 11.33